Computed conformers (isolated molecules, atoms numbered as in the SMILES, hydrogens last, from a machine-learned potential, ±0.4 kJ/mol)

CC(C)(C)c1ccccc1/N=C\c1ccc2cnncc2c1

| conformer | shape | relative energy (kJ/mol) |
| --- | --- | --- |
| 1 | C1-C2-C5-C6 0°; C9-C10-N11-C12 61°; N11-C12-C13-C14 29° | 0.00 |
| 2 | C1-C2-C5-C6 121°; C9-C10-N11-C12 66°; N11-C12-C13-C14 20° | 0.06 |
| 3 | C1-C2-C5-C6 -117°; C9-C10-N11-C12 66°; N11-C12-C13-C14 -160° | 0.17 |

N#Cc1ccc([C@@](O)(C#N)CCCO)cc1

| conformer | shape | relative energy (kJ/mol) |
| --- | --- | --- |
| 1 | C5-C6-C7-O8 17°; C6-C7-O8-H19 173°; C6-C7-C11-C12 164°; C7-C11-C12-C13 54°; C11-C12-C13-O14 -78°; hydrogen bond O8-H···O14 1.86 Å | 0.00 |
| 2 | C5-C6-C7-O8 -158°; C6-C7-O8-H19 -174°; C6-C7-C11-C12 -171°; C7-C11-C12-C13 -75°; C11-C12-C13-O14 74°; hydrogen bond O8-H···O14 1.74 Å | 0.85 |
| 3 | C5-C6-C7-O8 22°; C6-C7-O8-H19 -138°; C6-C7-C11-C12 -163°; C7-C11-C12-C13 -50°; C11-C12-C13-O14 -47°; hydrogen bond O8-H···O14 1.82 Å | 4.94 |
| 4 | C5-C6-C7-O8 15°; C6-C7-O8-H19 -84°; C6-C7-C11-C12 56°; C7-C11-C12-C13 84°; C11-C12-C13-O14 -71°; hydrogen bond O8-H···O14 1.74 Å | 8.21 |
| 5 | C5-C6-C7-O8 -149°; C6-C7-O8-H19 61°; C6-C7-C11-C12 -179°; C7-C11-C12-C13 -178°; C11-C12-C13-O14 -60° | 12.69 |

NS(=O)(=O)c1cccc2nnsc12

| conformer | shape | relative energy (kJ/mol) |
| --- | --- | --- |
| 1 | H14-N1-S2-O3 10°; N1-S2-C5-C6 102° | 0.00 |
| 2 | H14-N1-S2-O3 -177°; N1-S2-C5-C6 98° | 0.36 |
| 3 | H14-N1-S2-O3 -3°; N1-S2-C5-C6 0° | 9.29 |

C[Si](C)(C)[C@@H]1CCC[C@@H]1Cl

| conformer | shape | relative energy (kJ/mol) |
| --- | --- | --- |
| 1 | C1-Si2-C5-C6 164° | 0.00 |
| 2 | C1-Si2-C5-C6 -41° | 9.95 |

O=C(N[C@@H]1CCc2ccccc2C1)N[C@@]12CCOC[C@H]1SCN2

| conformer | shape | relative energy (kJ/mol) |
| --- | --- | --- |
| 1 | O1-C2-N3-C4 -8°; C2-N3-C4-C5 -159°; O1-C2-N14-C15 -12°; C2-N14-C15-C16 77°; N14 on C15 axial; N23 on C15 equatorial; S21 on C20 equatorial; hydrogen bond N23-H···O1 2.25 Å | 0.00 |
| 2 | O1-C2-N3-C4 -169°; C2-N3-C4-C5 51°; O1-C2-N14-C15 -15°; C2-N14-C15-C16 79°; N14 on C15 axial; N23 on C15 equatorial; S21 on C20 equatorial; hydrogen bond N23-H···O1 2.24 Å | 10.42 |
| 3 | O1-C2-N3-C4 11°; C2-N3-C4-C5 -156°; O1-C2-N14-C15 -12°; C2-N14-C15-C16 78°; N14 on C15 axial; N23 on C15 equatorial; S21 on C20 equatorial; hydrogen bond N23-H···O1 2.21 Å | 11.34 |
| 4 | O1-C2-N3-C4 168°; C2-N3-C4-C5 64°; O1-C2-N14-C15 -14°; C2-N14-C15-C16 77°; N14 on C15 axial; N23 on C15 equatorial; S21 on C20 equatorial; hydrogen bond N23-H···O1 2.27 Å | 13.77 |
| 5 | O1-C2-N3-C4 10°; C2-N3-C4-C5 -166°; O1-C2-N14-C15 13°; C2-N14-C15-C16 70°; hydrogen bond N14-H···O18 2.21 Å; hydrogen bond N23-H···O1 2.11 Å | 23.00 |

O=C(N[C@@H]1CCc2ccccc2C1)N[C@]12CCOC[C@@H]1SCN2

| conformer | shape | relative energy (kJ/mol) |
| --- | --- | --- |
| 1 | O1-C2-N3-C4 5°; C2-N3-C4-C5 58°; O1-C2-N14-C15 172°; C2-N14-C15-C16 -67°; N14 on C15 axial; N23 on C15 equatorial; S21 on C20 equatorial; hydrogen bond N3-H···N23 2.12 Å | 0.00 |
| 2 | O1-C2-N3-C4 11°; C2-N3-C4-C5 -127°; O1-C2-N14-C15 25°; C2-N14-C15-C16 -65°; N14 on C15 axial; N23 on C15 equatorial; S21 on C20 equatorial | 3.85 |
| 3 | O1-C2-N3-C4 -10°; C2-N3-C4-C5 -73°; O1-C2-N14-C15 -14°; C2-N14-C15-C16 -70°; hydrogen bond N14-H···O18 2.21 Å; hydrogen bond N23-H···O1 2.11 Å | 16.15 |
| 4 | O1-C2-N3-C4 -9°; C2-N3-C4-C5 -75°; O1-C2-N14-C15 31°; C2-N14-C15-C16 -152°; hydrogen bond N14-H···O18 2.15 Å; hydrogen bond N23-H···O1 2.10 Å | 28.02 |